Computed geometry (gas phase, Å, at the energy minimum)

CC[C@]1(CN)[C@H](C#N)C[C@]1(F)C(F)F, C9H13F3N2:

Rotational constants (GHz): 0.793, 0.690, 0.516

27
CC[C@]1(CN)[C@H](C#N)C[C@]1(F)C(F)F C9H13F3N2
H -1.8064 -2.1704 -0.2068
H 1.2357 1.4464 -2.3221
H 1.1435 -1.5603 -1.0140
F 0.5456 0.3898 2.7206
H -0.3008 2.0574 2.0216
H -2.0247 0.7941 0.5429
H -1.0215 1.3080 -1.6799
F 1.6572 2.2193 2.3204
N 0.8294 0.5288 -2.4365
C 1.9843 0.0043 0.3213
C -2.3627 -1.2424 -0.0757
H -2.7717 -0.9472 -1.0399
F 1.0298 2.2170 -0.2219
C -0.3961 0.4093 -1.6528
C 0.6093 1.4703 1.9062
H 2.6167 0.2459 -0.5261
C -1.4832 -0.1566 0.5384
H 0.6248 0.4106 -3.4176
N 0.4618 -2.8872 1.7523
H 2.5769 -0.1874 1.2108
C 0.8609 1.0302 0.4765
C 0.6796 -2.0808 0.9519
H -1.2901 -0.4178 1.5774
H -3.2004 -1.4575 0.5845
C -0.1544 0.0531 -0.1823
C 0.9331 -1.0725 -0.0653
H -0.9766 -0.4045 -2.0841

CC[C@]1(CN)[C@@H](C#N)C[C@@]1(F)C(F)F, C9H13F3N2:

Rotational constants (GHz): 0.983, 0.543, 0.490

27
CC[C@]1(CN)[C@@H](C#N)C[C@@]1(F)C(F)F C9H13F3N2
N 0.5078 -1.4357 -1.6538
H -0.0913 -1.1323 -2.4110
C -1.3978 0.4524 -0.2814
H 1.1824 3.5150 0.6035
H 1.9538 -0.5630 -0.4316
F -0.3547 -2.9650 2.1777
H 0.4709 -2.6786 0.3854
H -0.0637 2.9220 -0.4856
H 1.6770 1.1264 1.3042
C -1.6381 0.6575 -1.6996
C 0.0865 0.2367 0.1847
C 0.7106 1.4314 0.8960
H -2.6742 -0.9646 0.9284
C 1.0189 -0.2757 -0.9150
H -1.8505 1.2701 0.2775
H -1.7511 -1.7137 -0.4136
C -0.4670 -0.8757 1.1301
H 1.6244 2.5147 -0.7689
N -1.7739 0.7889 -2.8416
C 0.3113 -2.1534 1.3219
H 1.2817 -1.9205 -2.0872
F 1.5180 -1.8692 1.8828
H 1.2423 0.5638 -1.5770
C -1.7692 -0.9230 0.3304
F -0.7133 -0.3563 2.3894
H 0.0848 1.6884 1.7486
C 0.8744 2.6593 0.0058

CC[C@]1(CN)C[C@]2(F)[C@H](Cl)C[C@]12C(C)(C)C, C13H23ClFN:

Rotational constants (GHz): 0.592, 0.425, 0.327

39
CC[C@]1(CN)C[C@]2(F)[C@H](Cl)C[C@]12C(C)(C)C C13H23ClFN
C -0.0999 0.3808 0.5429
C -0.3657 -2.1536 -0.2255
H -1.5663 3.5095 0.2853
H 1.2371 -3.5810 0.0941
H -1.1662 -1.9769 -0.9478
H -0.4185 3.0976 -1.6246
H -2.6386 1.9045 -1.2293
H 1.0598 2.4468 -0.9221
H 1.4917 -1.6435 1.7517
Cl 0.9960 -0.2378 4.1215
H 0.8202 -3.3765 -1.6011
H -1.7473 0.4513 2.1135
H -1.9173 0.3224 -1.5415
H -0.8585 -2.3297 0.7286
H 0.2414 1.6438 2.9503
F 2.1710 1.4687 1.1963
C 0.4066 -3.4183 -0.5937
H 0.1500 1.5185 -2.1403
C 0.5122 -0.9072 -0.1409
C 1.2103 0.5103 1.4002
C -0.7815 0.0010 1.9115
C -0.7855 1.5590 -0.1731
H 2.6341 -0.9467 0.5859
H -0.1410 3.0983 1.2296
H -1.7201 2.4056 1.6398
C -2.1051 1.0696 -0.7716
C 0.0670 2.1810 -1.2856
C 1.2352 -0.6905 -1.4738
H 1.7608 0.2632 -1.4506
H 0.0011 -1.6438 -2.7966
H -0.8485 -1.0662 2.0901
H 0.8560 -0.4425 -3.4616
H -2.7541 0.6362 -0.0085
C 1.6144 -0.9000 0.9650
C 0.4080 0.6085 2.6708
H 2.0102 -1.4641 -1.5339
N 0.3418 -0.7058 -2.6310
H -0.2423 -4.2912 -0.5419
C -1.0689 2.6986 0.8179